**Bond strengths (calculated, gas phase, 298.15 K, ±2 kJ/mol)**

Clc1cnc(C2CC2)cn1:

bond: radicals formed | bond dissociation enthalpy (kJ/mol)
- C-Cl: chlorine atom, [Cl] + [c]1cnc(C2CC2)cn1 | 388.4
- C-C: Clc1cn[c]cn1 + [CH]1CC1 | 472.1
- C-H: Clc1[c]nc(C2CC2)cn1 + hydrogen atom, [H] | 453.1
- C-H: Clc1cnc([C]2CC2)cn1 + hydrogen atom, [H] | 421.0
- C-H: Clc1cnc(C2[CH]C2)cn1 + hydrogen atom, [H] | 462.4
- C-H: Clc1cnc(C2CC2)[c]n1 + hydrogen atom, [H] | 451.8

CS(=O)(=O)C(F)Cl:

- C-S: methyl radical, [CH3] + O=[S](=O)C(F)Cl | 309.8
- C-S: C[S](=O)=O + F[CH]Cl | 263.9
- C-F: CS(=O)(=O)[CH]Cl + fluorine atom, [F] | 444.6
- C-Cl: CS(=O)(=O)[CH]F + chlorine atom, [Cl] | 344.5
- C-H: [CH2]S(=O)(=O)C(F)Cl + hydrogen atom, [H] | 440.3
- C-H: CS(=O)(=O)[C](F)Cl + hydrogen atom, [H] | 413.0

NC(=O)c1cscc1S:

- C-N: amino radical, [NH2] + O=[C]c1cscc1S | 411.9
- C-C: N[C]=O + Sc1[c]csc1 | 439.9
- C-S: NC(=O)c1[c]csc1 + sulfanyl radical, [SH] | 375.2
- N-H: [NH]C(=O)c1cscc1S + hydrogen atom, [H] | 463.3
- C-H: NC(=O)c1[c]scc1S + hydrogen atom, [H] | 487.3
- C-H: NC(=O)c1cs[c]c1S + hydrogen atom, [H] | 496.9
- S-H: NC(=O)c1cscc1[S] + hydrogen atom, [H] | 324.6

Cc1cccc(Cl)c1C=O:

- C-C: methyl radical, [CH3] + O=Cc1[c]cccc1Cl | 435.0
- C-Cl: Cc1ccc[c]c1C=O + chlorine atom, [Cl] | 394.4
- C-C: Cc1[c]c(Cl)ccc1 + formyl radical, [CH]=O | 404.8
- C-H: [CH2]c1cccc(Cl)c1C=O + hydrogen atom, [H] | 375.7
- C-H: Cc1[c]ccc(Cl)c1C=O + hydrogen atom, [H] | 474.1
- C-H: Cc1c[c]cc(Cl)c1C=O + hydrogen atom, [H] | 472.2
- C-H: Cc1cc[c]c(Cl)c1C=O + hydrogen atom, [H] | 480.5
- C-H: Cc1cccc(Cl)c1[C]=O + hydrogen atom, [H] | 375.4

O=C(O)C1=CC(CO)C1:

- C-O: O=[C]C1=CC(CO)C1 + hydroxyl radical, [OH] | 454.3
- C-C: O=[C]O + OCC1C=[C]C1 | 440.8
- C-C: O=C(O)C1=C[CH]C1 + [CH2]O | 313.3
- C-O: [CH2]C1C=C(C(=O)O)C1 + hydroxyl radical, [OH] | 391.8
- O-H: [O]C(=O)C1=CC(CO)C1 + hydrogen atom, [H] | 460.3
- C-H: O=C(O)C1=[C]C(CO)C1 + hydrogen atom, [H] | 468.5
- C-H: O=C(O)C1=C[C](CO)C1 + hydrogen atom, [H] | 362.5
- C-H: O=C(O)C1=CC([CH]O)C1 + hydrogen atom, [H] | 393.4
- O-H: [O]CC1C=C(C(=O)O)C1 + hydrogen atom, [H] | 440.4
- C-H: O=C(O)C1=CC(CO)[CH]1 + hydrogen atom, [H] | 389.6

CC(=O)Oc1cc(C#N)on1:

- C-C: methyl radical, [CH3] + N#Cc1cc(O[C]=O)no1 | 403.0
- C-O: acetyl radical, C[C]=O + N#Cc1cc([O])no1 | 338.2
- C-O: CC([O])=O + N#Cc1c[c]no1 | 432.0
- C-C: CC(=O)Oc1c[c]on1 + [C]#N | 559.5
- C-H: [CH2]C(=O)Oc1cc(C#N)on1 + hydrogen atom, [H] | 412.0
- C-H: CC(=O)Oc1[c]c(C#N)on1 + hydrogen atom, [H] | 512.2